Geometry and vibrations, calculated (isolated molecules, Å, at the energy minimum)

**CO/C=C/N, C3H7NO**

Frequencies (harmonic, cm-1): 159, 233, 263, 281, 347, 398, 629, 779, 812, 923, 977, 1097, 1179, 1184, 1243, 1277, 1338, 1381, 1478, 1501, 1519, 1654, 1729, 3011, 3073, 3156, 3193, 3214, 3521, 3615
Zero-point energy: 2.800 eV
Entropy at 298.15 K (vibrations below 60 cm^-1 counted as 60): 315.5 J/(mol K)
Rotational constants (GHz): 16.534, 2.743, 2.400

12
CO/C=C/N C3H7NO
H 0.5742 1.7383 -0.6709
H -0.9109 -0.4577 1.8069
C 0.6467 -0.3664 -0.4767
C -1.5929 0.0540 1.1236
H 0.2136 -1.2596 -0.0534
H -1.9526 -0.6597 0.3786
H 2.1242 0.2623 -1.7072
H 2.4380 -1.1669 -0.9692
O -0.9594 1.1520 0.5065
H -2.4326 0.4557 1.6804
C 0.1403 0.8473 -0.2386
N 1.7115 -0.5993 -1.3799

**CO/C=C/O[N+](=O)[O-], C3H5NO4**

Frequencies (harmonic, cm-1): 62, 79, 97, 237, 258, 320, 361, 410, 513, 642, 712, 759, 811, 830, 959, 982, 1135, 1185, 1216, 1269, 1310, 1338, 1352, 1479, 1505, 1516, 1706, 1728, 3028, 3100, 3172, 3218, 3243
Zero-point energy: 2.513 eV
Entropy at 298.15 K (vibrations below 60 cm^-1 counted as 60): 375.7 J/(mol K)
Rotational constants (GHz): 6.680, 0.949, 0.886

13
CO/C=C/O[N+](=O)[O-] C3H5NO4
O 0.8346 -0.9616 -1.4372
C -0.3047 -0.4838 -0.9156
O -1.8157 0.2435 0.6808
H 2.1721 0.0028 -0.1845
H 1.7413 -1.6616 0.2889
C -0.5115 -0.0981 0.3461
O -0.9390 2.2986 1.0201
H -1.1098 -0.4513 -1.6350
O -3.0614 1.9301 1.3321
N -1.9408 1.6386 1.0422
C 1.9447 -0.9982 -0.5530
H 0.2105 -0.0798 1.1446
H 2.7795 -1.3791 -1.1294

**CO/C=C/Oc1ccccc1, C9H10O2**

Frequencies (harmonic, cm-1): 44, 54, 76, 207, 237, 257, 279, 348, 361, 420, 458, 512, 593, 618, 656, 703, 768, 804, 836, 844, 907, 940, 980, 986, 998, 1016, 1044, 1097, 1147, 1171, 1184, 1186, 1214, 1257, 1276, 1323, 1332, 1340, 1354, 1478, 1491, 1503, 1516, 1530, 1639, 1650, 1722, 3017, 3082, 3162, 3184, 3192, 3196, 3205, 3210, 3214, 3221
Zero-point energy: 4.652 eV
Entropy at 298.15 K (vibrations below 60 cm^-1 counted as 60): 416.6 J/(mol K)
Rotational constants (GHz): 3.391, 0.494, 0.448

21
CO/C=C/Oc1ccccc1 C9H10O2
H 3.4938 0.6702 2.7301
H -1.0581 0.4637 0.8083
H -0.7069 -1.2776 -0.8788
C -0.2564 -0.4347 -1.3834
C 1.0465 0.2539 0.4375
H -0.2316 1.0188 -2.8998
H 3.1752 0.1337 0.3257
C -0.7466 0.1760 -2.4637
O -1.8620 -0.1583 -3.1518
H -1.9413 -2.1626 -2.6413
H -0.7488 0.9723 3.2055
H -2.9369 -1.0786 -1.6386
C 0.1165 0.7856 2.5852
C 1.3903 0.8508 3.1313
H -3.4147 -1.4250 -3.3171
O 0.9704 -0.0257 -0.9018
C 2.4967 0.6184 2.3164
H 1.5238 1.0833 4.1775
C -0.0665 0.4902 1.2352
C 2.3305 0.3181 0.9735
C -2.5737 -1.2725 -2.6501

**CO/C=C\Oc1ccccc1, C9H10O2**

Frequencies (harmonic, cm-1): 27, 47, 64, 183, 203, 253, 288, 326, 420, 428, 489, 514, 612, 622, 703, 761, 769, 789, 840, 875, 906, 913, 926, 981, 999, 1016, 1041, 1057, 1098, 1170, 1182, 1184, 1193, 1233, 1266, 1326, 1347, 1356, 1417, 1488, 1492, 1504, 1510, 1530, 1639, 1650, 1732, 3044, 3127, 3160, 3181, 3185, 3192, 3204, 3210, 3214, 3216
Zero-point energy: 4.656 eV
Entropy at 298.15 K (vibrations below 60 cm^-1 counted as 60): 417.7 J/(mol K)
Rotational constants (GHz): 2.792, 0.586, 0.553

21
CO/C=C\Oc1ccccc1 C9H10O2
C -0.7990 -2.0184 -2.0593
C -1.1934 -0.7388 0.3834
H -0.6412 -2.5109 -3.0082
C -2.2452 -1.4051 -0.2429
H 0.8611 -0.5347 2.3259
H -1.3477 -0.2240 1.3200
C 0.2590 -1.3658 -1.4458
C 1.3403 1.4861 2.1150
C -2.0569 -2.0444 -1.4599
C 1.0767 0.2679 1.6336
O 1.1442 -0.0821 0.3034
H 1.3627 1.6010 3.1886
H 1.5418 3.7543 -0.1851
H 2.1011 2.0844 -0.4546
H 0.3798 2.4060 -0.1592
C 1.3968 2.7132 0.0840
H 1.2422 -1.3384 -1.8927
O 1.6174 2.6475 1.4894
C 0.0567 -0.7293 -0.2234
H -2.8782 -2.5558 -1.9399
H -3.2183 -1.4127 0.2277

**CO/C=C\S, C3H6OS**

Frequencies (harmonic, cm-1): 39, 163, 177, 219, 355, 463, 650, 694, 741, 879, 949, 1032, 1156, 1185, 1209, 1289, 1383, 1484, 1506, 1515, 1686, 2716, 3025, 3094, 3159, 3174, 3230
Zero-point energy: 2.304 eV
Entropy at 298.15 K (vibrations below 60 cm^-1 counted as 60): 337.1 J/(mol K)
Rotational constants (GHz): 12.658, 1.953, 1.714

11
CO/C=C\S C3H6OS
H -2.0194 -0.2958 1.2311
C -0.2106 0.1098 -0.6832
O 0.2090 0.1056 0.6104
H 0.5437 0.2884 -1.4392
C -1.4937 -0.0683 -1.0010
S -2.7892 -0.3555 0.1395
H 2.0225 -0.8703 0.3717
C 1.6188 0.0674 0.7556
H 1.8265 0.1445 1.8175
H -1.7920 -0.0306 -2.0364
H 2.0845 0.9050 0.2339

**CO/C=C/c1ccc([N+](=O)[O-])cc1, C9H9NO3**

Frequencies (harmonic, cm-1): 36, 54, 59, 104, 156, 222, 248, 264, 291, 344, 369, 418, 450, 513, 533, 551, 642, 698, 705, 764, 825, 845, 854, 875, 893, 964, 981, 985, 994, 1032, 1124, 1135, 1183, 1194, 1204, 1222, 1286, 1317, 1340, 1346, 1373, 1385, 1442, 1478, 1504, 1515, 1537, 1578, 1646, 1647, 1694, 3027, 3098, 3168, 3187, 3196, 3198, 3208, 3234, 3235
Zero-point energy: 4.610 eV
Entropy at 298.15 K (vibrations below 60 cm^-1 counted as 60): 451.2 J/(mol K)
Rotational constants (GHz): 3.247, 0.301, 0.277

22
CO/C=C/c1ccc([N+](=O)[O-])cc1 C9H9NO3
H -1.2353 -1.2011 1.2114
C -0.2146 -0.9325 0.9806
H 3.4584 0.0588 0.2975
O 2.9040 -2.6726 2.9779
N 3.2063 -1.8287 2.1459
C -2.9798 2.0207 -2.2253
O 4.3518 -1.4869 1.8870
H -2.6752 2.7802 -1.5040
H 1.6155 1.1596 -0.9521
H -0.6997 1.6210 -1.2735
H -2.1948 1.8920 -2.9719
H 0.6118 -2.3058 2.4209
C 0.8100 -1.5535 1.6741
C 1.3900 0.3998 -0.2162
H -3.9021 2.3198 -2.7098
C 2.4282 -0.2074 0.4729
C -0.9925 0.7169 -0.7588
C 2.1204 -1.1822 1.4077
C -2.2418 0.2436 -0.8826
C 0.0545 0.0462 0.0129
H -2.5582 -0.6813 -0.4220
O -3.2569 0.7935 -1.5728